Proton affinities (computed, gas phase, 298.15 K, from a machine-learned potential, ±0.5 kcal/mol)

CC(=O)OCSCc1ccncc1

{"ion_formed": "CC(=O)OCSCc1cc[nH+]cc1", "atom": "N", "proton_affinity_kcal_per_mol": 229.1}
{"ion_formed": "CC(=[OH+])OCSCc1ccncc1", "atom": "O", "proton_affinity_kcal_per_mol": 201.7}
{"ion_formed": "CC(=O)OC[SH+]Cc1ccncc1", "atom": "S", "proton_affinity_kcal_per_mol": 195.8}
{"ion_formed": "CC(=O)[OH+]CSCc1ccncc1", "atom": "O", "proton_affinity_kcal_per_mol": 186.8}

CC(C)(C)CSCC(C)(C)C

{"ion_formed": "CC(C)(C)C[SH+]CC(C)(C)C", "atom": "S", "proton_affinity_kcal_per_mol": 210.2}

CC(C)(C)CSCC1CC1

{"ion_formed": "CC(C)(C)C[SH+]CC1CC1", "atom": "S", "proton_affinity_kcal_per_mol": 209.9}

CC(C)(C)CSCCN

{"ion_formed": "CC(C)(C)CSCC[NH3+]", "atom": "N", "proton_affinity_kcal_per_mol": 224.2}
{"ion_formed": "CC(C)(C)C[SH+]CCN", "atom": "S", "proton_affinity_kcal_per_mol": 214.2}